Computed bonds broken and formed (gas phase, 298.15 K, bond dissociation enthalpies in kJ/mol, from a machine-learned potential, ±1.9 kJ/mol)

COC(C)CC=O + C -> COC(C)(C)CC=O + [H][H]
Broken: C-H in COC(C)CC=O 396.3, C-H in C 438.0
Formed: C-C in COC(C)(C)CC=O 354.8, H-H in [H][H] 435.4
ΔH = 834.3 - 790.2 = 44.1 kJ/mol